Geometry, calculated (isolated molecules, Å, at the energy minimum)

21
C6H12N2O
N -1.058 1.013 -0.818
C -0.183 1.369 -1.911
H -1.149 0.256 1.107
H 0.333 0.483 -2.275
H 2.214 -0.443 1.943
N 0.731 -2.880 0.380
H -2.645 2.246 -1.371
H 0.569 2.111 -1.616
O 2.222 -2.966 2.076
H -0.780 1.777 -2.723
C -0.469 0.396 0.272
C 0.790 -0.060 0.373
C -2.039 2.031 -0.493
H -1.574 2.965 -0.152
H 0.544 -0.726 2.387
C 1.264 -0.823 1.571
H 0.813 -3.867 0.221
C 1.471 -2.320 1.369
H -2.693 1.665 0.296
H 1.497 0.088 -0.434
H 0.143 -2.316 -0.203

Structure: CN(C)/C=C/CC(N)=O

23
C9H11NO2
H -1.683 0.316 -2.958
C 2.560 0.846 1.333
C 0.741 -0.171 0.459
C -0.758 0.318 -2.384
H -1.303 2.000 -1.149
C 0.279 0.976 -0.187
H -2.035 -2.942 0.007
H -0.799 -3.704 0.997
H 0.760 3.037 -0.494
C -1.566 -2.932 0.989
N 1.827 -0.264 1.193
C -0.936 -1.595 1.226
H -1.763 0.451 -0.478
H 3.448 0.753 1.943
H -2.305 -3.123 1.758
C -0.971 0.970 -1.018
O 0.031 -1.357 0.294
H 2.841 2.924 0.888
C 1.063 2.110 -0.025
O -1.227 -0.812 2.085
H -0.422 -0.712 -2.271
C 2.220 2.052 0.744
H -0.003 0.858 -2.954

Structure: CCc1cccnc1OC(C)=O

43
C13H24FN3O2
H -2.571 0.680 1.415
C -2.152 1.670 1.270
H -0.344 0.570 2.954
H 2.044 1.570 -2.972
H 1.330 0.228 2.514
C 0.552 -0.861 -1.678
H -0.193 -3.447 4.024
H -2.920 2.279 0.793
C 1.317 0.854 -0.071
F -3.061 -1.020 -0.744
H -0.079 3.436 1.139
O 1.415 -2.178 0.992
H -2.113 -1.066 -2.508
H -0.816 -2.297 -0.894
C 0.971 0.593 -1.521
H 0.130 1.234 -1.811
H 0.668 -4.060 2.584
C -0.520 -0.766 0.585
C 0.464 0.845 2.277
H 1.372 -2.740 3.530
N 2.068 0.681 -2.495
H -0.183 -0.543 -3.546
H 2.070 0.129 0.243
N 0.569 -1.082 -3.126
O -0.308 -2.234 2.420
C -0.698 -1.209 -0.892
H -1.940 2.109 2.254
H -1.497 -0.810 1.057
C 0.064 0.669 0.806
C -0.513 3.005 0.226
C 0.321 -1.788 1.319
N -0.986 1.638 0.394
H 1.746 1.843 0.087
C 1.836 -0.428 -3.467
C -1.961 -0.645 -1.514
H -1.949 0.441 -1.550
H 1.367 -1.465 -1.272
H 0.222 3.077 -0.571
H 2.633 -1.162 -3.356
C 0.441 -3.185 3.185
H 0.741 1.882 2.469
H 1.828 -0.071 -4.495
H -1.365 3.623 -0.055

Structure: COC(=O)[C@@H]1[C@@H](CF)[C@H]2NCN[C@@H]2C[C@@]1(C)N(C)C